Bond dissociation enthalpies (calculated, isolated molecules, 298.15 K, ±0.02 eV):

Cc1cccc(CC(=O)O)c1:

bond	radicals formed	bond dissociation enthalpy (eV)
C-H	Cc1cc[c]c(CC(=O)O)c1 + hydrogen atom ([H])	4.907
C-H	Cc1[c]ccc(CC(=O)O)c1 + hydrogen atom ([H])	4.892
C-H	Cc1[c]c(CC(=O)O)ccc1 + hydrogen atom ([H])	4.889
C-H	Cc1c[c]cc(CC(=O)O)c1 + hydrogen atom ([H])	4.882
O-H	Cc1cccc(CC([O])=O)c1 + hydrogen atom ([H])	4.728
C-O	Cc1cccc(C[C]=O)c1 + hydroxyl radical ([OH])	4.718
C-C	methyl radical ([CH3]) + O=C(O)Cc1c[c]ccc1	4.480
C-C	Cc1c[c]ccc1 + [CH2]C(=O)O	4.245
C-H	[CH2]c1cccc(CC(=O)O)c1 + hydrogen atom ([H])	3.888
C-H	Cc1cccc([CH]C(=O)O)c1 + hydrogen atom ([H])	3.636
C-C	[CH2]c1cccc(C)c1 + O=[C]O	3.452

Cc1cccc(CO)c1:

bond	radicals formed	bond dissociation enthalpy (eV)
C-H	Cc1cc[c]c(CO)c1 + hydrogen atom ([H])	4.907
C-H	Cc1[c]c(CO)ccc1 + hydrogen atom ([H])	4.889
C-H	Cc1[c]ccc(CO)c1 + hydrogen atom ([H])	4.884
C-H	Cc1c[c]cc(CO)c1 + hydrogen atom ([H])	4.877
O-H	Cc1cccc(C[O])c1 + hydrogen atom ([H])	4.557
C-C	methyl radical ([CH3]) + OCc1c[c]ccc1	4.469
C-C	Cc1c[c]ccc1 + [CH2]O	4.290
C-H	[CH2]c1cccc(CO)c1 + hydrogen atom ([H])	3.888
C-H	Cc1cccc([CH]O)c1 + hydrogen atom ([H])	3.614
C-O	[CH2]c1cccc(C)c1 + hydroxyl radical ([OH])	3.526